Isomers of C8H12O2 (computed, gas phase, 298.15 K, ±0.2 kcal/mol)

isomer: enthalpy above the lowest of these (kcal/mol)
- C=C/C=C(\O)C(=O)C(C)C: 0.0
- C=C/C=C(/O)C(=O)C(C)C: 5.1